Calculated geometry and vibrations (isolated molecules, Å, at the energy minimum):

C=CC(CC(C)=O)(OC)OC, C8H14O3:

Harmonic vibrations (cm^-1): 28, 84, 92, 110, 130, 146, 160, 172, 211, 225, 268, 282, 332, 371, 410, 478, 485, 559, 582, 604, 722, 755, 827, 895, 955, 968, 987, 1026, 1031, 1059, 1104, 1122, 1132, 1162, 1188, 1193, 1225, 1235, 1253, 1306, 1317, 1334, 1395, 1448, 1469, 1471, 1477, 1486, 1488, 1496, 1504, 1522, 1535, 1694, 1771, 3032, 3039, 3042, 3073, 3099, 3116, 3119, 3132, 3148, 3150, 3152, 3164, 3166, 3255
Zero-point energy: 132.9 kcal/mol
Entropy at 298.15 K (vibrations below 60 cm^-1 counted as 60): 469.7 J/(mol K)
Rotational constants (GHz): 1.557, 0.875, 0.743

25
C8H14O3
H 0.40 -2.07 -0.06
H -1.31 3.00 -0.80
H -0.03 0.63 3.01
O 1.81 -0.94 -1.89
H -1.45 -0.34 3.47
H 2.79 0.17 1.71
O 1.04 0.48 0.76
C 0.61 -0.89 -1.83
H 2.43 -1.04 0.47
H -0.81 -1.40 -3.33
H -1.63 1.08 2.40
H -2.10 0.76 -0.24
C -0.12 -1.24 -0.55
H -0.95 0.26 -2.75
C -0.20 -0.07 0.45
H -1.14 -1.56 -0.75
H 0.40 -0.19 -3.84
C -0.99 0.24 2.67
C 2.01 -0.44 1.27
C -0.63 2.26 -0.41
H 0.41 2.53 -0.27
C -0.24 -0.52 -3.02
H 1.57 -1.08 2.04
O -0.81 -0.66 1.58
C -1.06 1.04 -0.10

C=CC(CO)(OC)OC, C6H12O3:

Harmonic vibrations (cm^-1): 77, 95, 110, 123, 161, 187, 218, 248, 296, 321, 348, 359, 429, 494, 562, 586, 724, 746, 913, 963, 1007, 1020, 1035, 1093, 1111, 1137, 1183, 1187, 1191, 1195, 1225, 1252, 1288, 1322, 1342, 1437, 1452, 1472, 1480, 1498, 1504, 1516, 1527, 1536, 1698, 3029, 3033, 3039, 3102, 3106, 3110, 3149, 3151, 3157, 3172, 3256, 3803
Zero-point energy: 112.6 kcal/mol
Entropy at 298.15 K (vibrations below 60 cm^-1 counted as 60): 422.8 J/(mol K)
Rotational constants (GHz): 1.825, 1.538, 1.239

21
C6H12O3
H 0.09 -1.19 3.27
C 0.89 2.04 0.43
C -0.51 -0.21 1.51
H -1.58 0.06 -1.73
O -0.22 1.44 -0.21
H -0.97 -2.13 -0.65
H -2.50 0.15 -0.23
H 2.00 -0.95 -1.97
H -1.32 0.33 1.98
C 1.03 -0.49 -1.81
H 1.07 -1.58 1.74
O 0.73 -0.68 -0.43
O -1.84 -1.72 -0.69
H 1.82 1.55 0.15
H 0.30 -0.99 -2.45
H 0.79 2.01 1.51
H 1.08 0.56 -2.06
C -0.37 0.07 0.04
H 0.91 3.08 0.10
C 0.26 -1.04 2.21
C -1.65 -0.32 -0.71

C=CC(COc1ccccc1)(OC)OC, C12H16O3:

Harmonic vibrations (cm^-1): 29, 42, 59, 86, 95, 116, 136, 178, 190, 211, 237, 254, 265, 324, 358, 368, 420, 467, 510, 515, 550, 586, 603, 622, 703, 721, 765, 780, 832, 850, 898, 936, 963, 978, 996, 1003, 1014, 1019, 1042, 1050, 1098, 1110, 1122, 1132, 1170, 1178, 1184, 1188, 1195, 1213, 1228, 1260, 1290, 1318, 1323, 1332, 1359, 1409, 1449, 1470, 1477, 1491, 1498, 1506, 1512, 1522, 1530, 1537, 1637, 1653, 1699, 3027, 3032, 3033, 3081, 3100, 3103, 3146, 3149, 3155, 3169, 3183, 3190, 3204, 3211, 3219, 3258
Zero-point energy: 163.2 kcal/mol
Entropy at 298.15 K (vibrations below 60 cm^-1 counted as 60): 519.6 J/(mol K)
Rotational constants (GHz): 1.345, 0.299, 0.286

31
C12H16O3
C -1.59 0.33 0.47
O -1.79 1.20 -0.60
H 5.54 -1.53 -0.79
H 2.19 -0.37 1.61
O 0.44 -0.43 -0.49
C -2.38 -0.92 0.20
H 1.66 -1.11 -2.58
C 3.67 -1.36 -1.82
C -0.12 0.01 0.73
H -3.48 1.83 2.69
H 4.08 -1.64 -2.78
C 2.59 -0.65 0.64
H -0.06 -0.77 1.49
H -2.40 -1.62 1.03
H -3.99 0.39 1.79
C 3.95 -0.95 0.52
C -2.99 -1.21 -0.94
C -1.00 2.38 -0.57
H -1.39 3.03 -1.35
H 0.05 2.16 -0.80
O -1.98 0.92 1.70
H -3.64 1.90 0.92
H -3.52 -2.14 -1.07
H -2.96 -0.51 -1.77
C 4.49 -1.30 -0.70
C 1.78 -0.71 -0.48
H 4.58 -0.90 1.40
C -3.35 1.27 1.77
C 2.32 -1.07 -1.72
H -1.07 2.88 0.39
H 0.38 0.90 1.10